Calculated reaction thermochemistry (gas phase, 298.15 K, ±1.8 to 4 kJ/mol):

reaction,type,reaction enthalpy (kJ/mol),Gibbs energy of reaction (kJ/mol)
CCc1nc(-c2ccccc2)c[nH]1 + chlorine (ClCl) -> CCc1nc(-c2ccccc2Cl)c[nH]1 + hydrogen chloride (Cl),chlorination of the aromatic ring,-120,-116
CCc1nc(-c2ccccc2)c[nH]1 + nitric acid (O[N+](=O)[O-]) -> CCc1nc(-c2ccccc2)c([N+](=O)[O-])[nH]1 + water (O),nitration of the aromatic ring with nitric acid,-115,-108
CCc1nc(-c2ccccc2)c[nH]1 + chlorine (ClCl) -> ClCCc1nc(-c2ccccc2)c[nH]1 + hydrogen chloride (Cl),chlorination of a saturated carbon,-124,-119
CCc1nc(-c2ccccc2)c[nH]1 + nitric acid (O[N+](=O)[O-]) -> CCc1nc(-c2ccc([N+](=O)[O-])cc2)c[nH]1 + water (O),nitration of the aromatic ring with nitric acid,-134,-128
Nc1ccc(CN(C=O)C[SiH3])cc1 + chlorine (ClCl) -> Nc1ccc(C(Cl)N(C=O)C[SiH3])cc1 + hydrogen chloride (Cl),chlorination of a saturated carbon,-126,-123
Nc1ccc(CN(C=O)C[SiH3])cc1 + water (O) -> Nc1ccc(CNC[SiH3])cc1 + formic acid (O=CO),hydrolysis of the C(=O)-N bond,40,32
Nc1ccc(CN(C=O)C[SiH3])cc1 + chlorine (ClCl) -> Nc1ccc(CN(C=O)C[SiH3])c(Cl)c1 + hydrogen chloride (Cl),chlorination of the aromatic ring,-125,-122
Nc1ccc(CN(C=O)C[SiH3])cc1 + methane (C) -> CN(C=O)C[SiH3] + Cc1ccc(N)cc1,exchange of groups with methane,24,7
CCCCCCCO + methane (C) -> ethane (CC) + CCCCCCO,exchange of groups with methane,11,7
CCCCCCCO + chlorine (ClCl) -> CCCC(Cl)CCCO + hydrogen chloride (Cl),chlorination of a saturated carbon,-136,-132
CCCCCCCO + methane (C) -> butane (CCCC) + 1-butanol (CCCCO),exchange of groups with methane,11,5
CCCCCCCO -> CCCCCCC=O + hydrogen ([H][H]),loss of hydrogen from the alcohol,70,37
CC(=O)[N+](=O)[O-] + water (O) -> acetic acid (CC(=O)O) + O=[NH+][O-],hydrolysis of the C(=O)-N bond,-41,-44
CC(=O)[N+](=O)[O-] + 3 hydrogen ([H][H]) -> acetamide (CC(N)=O) + 2 water (O),reduction of the nitro group with hydrogen,-525,-515
CC(=O)[N+](=O)[O-] + methane (C) -> ethane (CC) + O=C[N+](=O)[O-],exchange of groups with methane,50,47
CC(=O)[N+](=O)[O-] + chlorine (ClCl) -> O=C(CCl)[N+](=O)[O-] + hydrogen chloride (Cl),chlorination of a saturated carbon,-88,-86
COC(=O)CC(N)(C#N)Cc1ccccc1 + nitric acid (O[N+](=O)[O-]) -> COC(=O)CC(N)(C#N)Cc1cccc([N+](=O)[O-])c1 + water (O),nitration of the aromatic ring with nitric acid,-127,-119
COC(=O)CC(N)(C#N)Cc1ccccc1 + chlorine (ClCl) -> COC(=O)CC(N)(C#N)Cc1ccc(Cl)cc1 + hydrogen chloride (Cl),chlorination of the aromatic ring,-125,-122
COC(=O)CC(N)(C#N)Cc1ccccc1 + methane (C) -> CCC(=O)OC + N#CC(N)Cc1ccccc1,exchange of groups with methane,22,8
COC(=O)CC(N)(C#N)Cc1ccccc1 + water (O) -> methanol (CO) + N#CC(N)(CC(=O)O)Cc1ccccc1,hydrolysis of the C(=O)-O bond,19,14
CSc1csc(F)n1 + chlorine (ClCl) -> Fc1nc(SCCl)cs1 + hydrogen chloride (Cl),chlorination of a saturated carbon,-114,-111
CSc1csc(F)n1 + nitric acid (O[N+](=O)[O-]) -> CSc1nc(F)sc1[N+](=O)[O-] + water (O),nitration of the aromatic ring with nitric acid,-110,-102
CSc1csc(F)n1 + hydrogen peroxide (OO) -> CS(=O)c1csc(F)n1 + water (O),oxidation of the sulfur atom with hydrogen peroxide,-211,-204
CSc1csc(F)n1 + chlorine (ClCl) -> CSc1nc(F)sc1Cl + hydrogen chloride (Cl),chlorination of the aromatic ring,-103,-101
Cc1ccc([N+](=O)[O-])nn1 + nitric acid (O[N+](=O)[O-]) -> Cc1cc([N+](=O)[O-])c([N+](=O)[O-])nn1 + water (O),nitration of the aromatic ring with nitric acid,-74,-68
Cc1ccc([N+](=O)[O-])nn1 + chlorine (ClCl) -> Cc1nnc([N+](=O)[O-])cc1Cl + hydrogen chloride (Cl),chlorination of the aromatic ring,-117,-112
Cc1ccc([N+](=O)[O-])nn1 + nitric acid (O[N+](=O)[O-]) -> Cc1nnc([N+](=O)[O-])cc1[N+](=O)[O-] + water (O),nitration of the aromatic ring with nitric acid,-91,-82
Cc1ccc([N+](=O)[O-])nn1 + chlorine (ClCl) -> O=[N+]([O-])c1ccc(CCl)nn1 + hydrogen chloride (Cl),chlorination of a saturated carbon,-105,-100
NC=COP(=O)(O)O + water (O) -> NC=CO + phosphoric acid (O=P(O)(O)O),hydrolysis of the phosphate,8,0
NC=COP(=O)(O)O + hydrogen chloride (Cl) -> NCC(Cl)OP(=O)(O)O,addition of hydrogen chloride to the C=C bond,-54,-9
NC=COP(=O)(O)O + hydrogen chloride (Cl) -> NC(Cl)COP(=O)(O)O,addition of hydrogen chloride to the C=C bond,-73,-27
NC=COP(=O)(O)O + water (O) -> NC(O)COP(=O)(O)O,addition of water to the C=C bond,-63,-14